# Enthalpies of homolysis of COc1cccc(SC)n1 (calculated, gas phase, 298.15 K, ±0.5 kcal/mol)

bond: radicals formed | enthalpy of homolysis (kcal/mol)
C-O: [CH3] + CSc1cccc([O])n1 | 69.5
C-O: C[O] + CSc1ccc[c]n1 | 104.4
C-S: COc1ccc[c]n1 + C[S] | 84.6
C-S: COc1cccc([S])n1 + [CH3] | 71.8
C-H: [CH2]Oc1cccc(SC)n1 + [H] | 98.2
C-H: COc1[c]ccc(SC)n1 + [H] | 115.6
C-H: COc1c[c]cc(SC)n1 + [H] | 112.4
C-H: COc1cc[c]c(SC)n1 + [H] | 115.1
C-H: [CH2]Sc1cccc(OC)n1 + [H] | 94.3